# Computed conformers (isolated molecules, atoms numbered as in the SMILES, hydrogens last, ±0.4 kJ/mol)

## CN(C)[C@H]1C[C@@H](S)[C@@H](C(N)=O)CO1

conformer: shape | relative energy (kJ/mol)
1: C1-N2-C4-C5 -62°; C5-C6-S7-H24 61°; C6-C8-C9-N10 -160°; C8-C9-N10-H26 177°; N2 on C4 equatorial; S7 on C6 equatorial; C9 on C8 axial | 0.00
2: C1-N2-C4-C5 73°; C5-C6-S7-H24 61°; C6-C8-C9-N10 -163°; C8-C9-N10-H26 179°; N2 on C4 equatorial; S7 on C6 equatorial; C9 on C8 axial | 12.13
3: C1-N2-C4-C5 176°; C5-C6-S7-H24 58°; C6-C8-C9-N10 -122°; C8-C9-N10-H26 17° | 13.19
4: C1-N2-C4-C5 164°; C5-C6-S7-H24 55°; C6-C8-C9-N10 59°; C8-C9-N10-H26 -174° | 18.76

## NC(=O)[C@H]1NC(=O)[C@@H]1C1CCC1

1: H13-N1-C2-O3 177°; N1-C2-C4-N5 -11°; C6-C8-C9-C10 64° | 0.00
2: H13-N1-C2-O3 3°; N1-C2-C4-N5 -11°; C6-C8-C9-C10 -52° | 1.54
3: H13-N1-C2-O3 3°; N1-C2-C4-N5 -11°; C6-C8-C9-C10 -175° | 2.81
4: H13-N1-C2-O3 177°; N1-C2-C4-N5 -12°; C6-C8-C9-C10 -38° | 4.40
5: H13-N1-C2-O3 177°; N1-C2-C4-N5 -11°; C6-C8-C9-C10 -161° | 5.12

## COCC/C(Cl)=N\O

1: C1-O2-C3-C4 -175°; O2-C3-C4-C5 60°; C3-C4-C5-Cl6 57°; C5-N7-O8-H16 178° | 0.00
2: C1-O2-C3-C4 178°; O2-C3-C4-C5 178°; C3-C4-C5-Cl6 -86°; C5-N7-O8-H16 179° | 0.03
3: C1-O2-C3-C4 -71°; O2-C3-C4-C5 -55°; C3-C4-C5-Cl6 -66°; C5-N7-O8-H16 -180° | 1.32
4: C1-O2-C3-C4 -176°; O2-C3-C4-C5 64°; C3-C4-C5-Cl6 -101°; C5-N7-O8-H16 178° | 1.42
5: C1-O2-C3-C4 -80°; O2-C3-C4-C5 178°; C3-C4-C5-Cl6 -86°; C5-N7-O8-H16 178° | 4.50